Electron affinities of radicals, computed (isolated molecules, 298.15 K, ±0.6 kcal/mol)

radical: anion; electron affinity (kcal/mol)
- [CH2]C(=O)NC1CCCC(Cl)O1: [CH2-]C(=O)NC1CCCC(Cl)O1; 40.3
- CC(=O)[N]CC(=O)C=CCC(=O)O: CC(=O)[N-]CC(=O)C=CCC(=O)O; 74.0
- CC(=O)N[CH]C(=O)C=CCC(=O)O: CC(=O)N[CH-]C(=O)C=CCC(=O)O; 66.5
- CC(=O)NCC(=O)C=C[CH]C(=O)O: CC(=O)NCC(=O)C=C[CH-]C(=O)O; 69.0
- CC(=O)NCC(=O)C=CCC([O])=O: CC(=O)NCC(=O)C=CCC(=O)[O-]; 97.5